Bond dissociation enthalpy by substituent, computed (gas phase, 298.15 K, ±0.02 eV):

substituent     molecule                product                         bond dissociation enthalpy (eV)
tert-butyl      CC(C)(C)c1ccc(OO)cc1    CC(C)(C)c1[c]cc(OO)cc1 + [H]    4.826
methylthio      CSc1ccc(OO)cc1          CSc1[c]cc(OO)cc1 + [H]          4.862
isopropyl       CC(C)c1ccc(OO)cc1       CC(C)c1[c]cc(OO)cc1 + [H]       4.878
H               OOc1ccccc1              OOc1c[c]ccc1 + [H]              4.883
formyl          O=Cc1ccc(OO)cc1         O=Cc1[c]cc(OO)cc1 + [H]         4.908
hydroxymethyl   OCc1ccc(OO)cc1          OCc1[c]cc(OO)cc1 + [H]          4.918
methylsulfonyl  CS(=O)(=O)c1ccc(OO)cc1  CS(=O)(=O)c1[c]cc(OO)cc1 + [H]  4.972
cyano           N#Cc1ccc(OO)cc1         N#Cc1[c]cc(OO)cc1 + [H]         4.973

substituent                molecule                             product                                       bond dissociation enthalpy (eV)
aminomethyl                COP(=O)(OC)OCCN                      [CH3] + COP([O])(=O)OCCN                      3.755
trimethylsilyl             COP(=O)(OC)OC[Si](C)(C)C             [CH3] + COP([O])(=O)OC[Si](C)(C)C             3.886
tert-butyl                 COP(=O)(OC)OCC(C)(C)C                [CH3] + COP([O])(=O)OCC(C)(C)C                3.895
H                          COP(=O)(OC)OC                        [CH3] + COP([O])(=O)OC                        3.897
vinyl                      C=CCOP(=O)(OC)OC                     C=CCOP([O])(=O)OC + [CH3]                     3.906
silyl                      COP(=O)(OC)OC[SiH3]                  [CH3] + COP([O])(=O)OC[SiH3]                  3.926
ethynyl                    C#CCOP(=O)(OC)OC                     C#CCOP([O])(=O)OC + [CH3]                     3.928
cyclopropyl                COP(=O)(OC)OCC1CC1                   [CH3] + COP([O])(=O)OCC1CC1                   3.933
amino                      COP(=O)(OC)OCN                       [CH3] + COP([O])(=O)OCN                       3.933
methoxy                    COCOP(=O)(OC)OC                      COCOP([O])(=O)OC + [CH3]                      3.937
4-aminophenyl              COP(=O)(OC)OCc1ccc(N)cc1             [CH3] + COP([O])(=O)OCc1ccc(N)cc1             3.938
2-hydroxyethyl             COP(=O)(OC)OCCCO                     [CH3] + COP([O])(=O)OCCCO                     3.943
methylsulfinyl             COP(=O)(OC)OCS(C)=O                  [CH3] + COP([O])(=O)OCS(C)=O                  3.944
4-methoxyphenyl            COc1ccc(COP(=O)(OC)OC)cc1            COc1ccc(COP([O])(=O)OC)cc1 + [CH3]            3.945
chloromethyl               COP(=O)(OC)OCCCl                     [CH3] + COP([O])(=O)OCCCl                     3.946
4-methylphenyl             COP(=O)(OC)OCc1ccc(C)cc1             [CH3] + COP([O])(=O)OCc1ccc(C)cc1             3.956
ethyl                      CCCOP(=O)(OC)OC                      CCCOP([O])(=O)OC + [CH3]                      3.962
difluoromethyl             COP(=O)(OC)OCC(F)F                   [CH3] + COP([O])(=O)OCC(F)F                   3.964
acetoxy                    COP(=O)(OC)OCOC(C)=O                 [CH3] + COP([O])(=O)OCOC(C)=O                 3.966
allyl                      C=CCCOP(=O)(OC)OC                    C=CCCOP([O])(=O)OC + [CH3]                    3.966
4-chlorophenyl             COP(=O)(OC)OCc1ccc(Cl)cc1            [CH3] + COP([O])(=O)OCc1ccc(Cl)cc1            3.968
4-(trifluoromethyl)phenyl  COP(=O)(OC)OCc1ccc(C(F)(F)F)cc1      [CH3] + COP([O])(=O)OCc1ccc(C(F)(F)F)cc1      3.970
acetamido                  COP(=O)(OC)OCNC(C)=O                 [CH3] + COP([O])(=O)OCNC(C)=O                 3.970
2-thienyl                  COP(=O)(OC)OCc1cccs1                 [CH3] + COP([O])(=O)OCc1cccs1                 3.971
trifluoromethyl            COP(=O)(OC)OCC(F)(F)F                [CH3] + COP([O])(=O)OCC(F)(F)F                3.973
2-oxopropyl                COP(=O)(OC)OCCC(C)=O                 [CH3] + COP([O])(=O)OCCC(C)=O                 3.978
4-nitrophenyl              COP(=O)(OC)OCc1ccc([N+](=O)[O-])cc1  [CH3] + COP([O])(=O)OCc1ccc([N+](=O)[O-])cc1  3.979
methylthio                 COP(=O)(OC)OCSC                      [CH3] + COP([O])(=O)OCSC                      3.980
fluoromethyl               COP(=O)(OC)OCCF                      [CH3] + COP([O])(=O)OCCF                      3.984
benzyl                     COP(=O)(OC)OCCc1ccccc1               [CH3] + COP([O])(=O)OCCc1ccccc1               3.992
phenoxy                    COP(=O)(OC)OCOc1ccccc1               [CH3] + COP([O])(=O)OCOc1ccccc1               3.993
chloro                     COP(=O)(OC)OCCl                      [CH3] + COP([O])(=O)OCCl                      3.994
4-pyridyl                  COP(=O)(OC)OCc1ccncc1                [CH3] + COP([O])(=O)OCc1ccncc1                4.005
cyanomethyl                COP(=O)(OC)OCCC#N                    [CH3] + COP([O])(=O)OCCC#N                    4.009
hydroxymethyl              COP(=O)(OC)OCCO                      [CH3] + COP([O])(=O)OCCO                      4.011
formyl                     COP(=O)(OC)OCC=O                     [CH3] + COP([O])(=O)OCC=O                     4.011
carboxy                    COP(=O)(OC)OCC(=O)O                  [CH3] + COP([O])(=O)OCC(=O)O                  4.013
dihydroxyboryl             COP(=O)(OC)OCB(O)O                   [CH3] + COP([O])(=O)OCB(O)O                   4.051
hydroxy                    COP(=O)(OC)OCO                       [CH3] + COP([O])(=O)OCO                       4.053
methylsulfonyl             COP(=O)(OC)OCS(C)(=O)=O              [CH3] + COP([O])(=O)OCS(C)(=O)=O              4.059

substituent    molecule                           product                                 bond dissociation enthalpy (eV)
H              CO[SiH2]C=O                        C[O] + O=C[SiH2]                        4.808
isopropyl      CC(C)CO[SiH2]C=O                   CC(C)C[O] + O=C[SiH2]                   4.831
4-nitrophenyl  O=C[SiH2]OCc1ccc([N+](=O)[O-])cc1  O=C[SiH2] + [O]Cc1ccc([N+](=O)[O-])cc1  4.848
carbamoyl      NC(=O)CO[SiH2]C=O                  NC(=O)C[O] + O=C[SiH2]                  4.852
phenoxy        O=C[SiH2]OCOc1ccccc1               O=C[SiH2] + [O]COc1ccccc1               4.861
chloromethyl   O=C[SiH2]OCCCl                     O=C[SiH2] + [O]CCCl                     4.861